Geometry (computed, isolated molecules, Å, at the energy minimum)

16
C5H4F3NO3
O -2.826 -1.196 0.152
H 1.376 -0.598 0.728
C -0.716 -0.439 1.017
F 2.651 0.519 -1.006
N -0.249 -2.146 -1.888
F 1.591 2.214 -1.809
O -1.091 -0.842 2.088
C -1.611 -0.633 -0.215
C -0.868 -1.482 -1.172
C 0.639 0.199 0.844
H 0.871 0.791 1.727
C 1.786 1.492 -0.728
O 0.592 1.011 -0.327
H -2.726 -1.488 1.070
H -1.769 0.337 -0.690
F 2.349 2.260 0.208

Structure: N#C[C@@H](O)C(=O)COC(F)(F)F

39
C12H16BBrN4O5
O -0.221 -2.574 0.416
C -2.170 1.366 -2.710
H -0.364 0.840 1.490
C 1.516 0.352 0.331
N 0.713 0.097 -0.850
H 2.397 1.620 -1.970
H 0.630 -0.864 -1.132
N -3.114 1.087 -3.653
H -1.105 -3.892 -0.826
Br -0.998 -1.168 -3.120
C -0.297 0.925 -1.259
H 2.970 -0.881 1.402
H -3.624 1.872 -4.014
H -2.209 -2.646 -0.183
H 2.102 -1.819 0.169
H 2.577 -1.257 4.778
C 2.021 -1.005 0.887
N -1.374 2.953 -1.084
O -1.405 -1.773 2.135
O -3.152 3.489 -2.421
H -2.918 0.340 -4.295
C -0.364 -1.813 1.509
C -1.176 0.518 -2.293
H 3.115 1.676 1.007
C -2.194 2.612 -2.029
H -1.685 -3.979 0.863
H 3.724 2.615 -1.147
O 2.488 -1.168 3.827
H -0.641 -1.587 3.935
C 2.922 1.896 -1.067
C -1.391 -3.322 0.050
H -3.034 4.273 -1.872
O 0.226 -1.532 4.360
H 1.158 1.104 2.365
N -0.407 2.110 -0.673
C 0.656 0.491 1.618
C 2.580 1.380 0.110
C 0.859 -1.047 1.904
B 1.188 -1.290 3.437

Structure: C=C[C@]1(Nc2nnc(O)c(N)c2Br)C[C@@](B(O)O)(C(=O)OC)C1

23
C9H12O2
C -0.594 -1.006 -0.261
C 1.639 1.744 -2.576
H 0.164 0.925 1.946
H 1.322 -0.322 2.362
H 2.536 2.229 -2.201
C -2.477 0.837 -0.688
C -0.740 -1.062 2.146
H -0.397 -1.552 -1.182
H -0.526 -1.663 3.028
H 1.802 1.353 -3.574
C 0.694 -0.344 0.284
H 0.819 2.457 -2.572
C 0.427 -0.117 1.778
C 1.081 0.900 -0.474
O 1.177 2.009 -0.017
H -3.219 1.579 -0.849
C -1.636 -0.009 -0.512
H -1.988 -2.308 0.825
H -1.635 -0.480 2.357
O 1.310 0.610 -1.767
H 1.500 -1.067 0.141
H -0.288 -2.780 0.900
C -0.971 -1.930 0.905

Structure: C#C[C@@H]1CCC[C@@H]1C(=O)OC